# Conformers (calculated, isolated molecules, atoms numbered as in the SMILES, hydrogens last, from a machine-learned potential, ±0.1 kcal/mol)

## COC(=O)[C@@H](N)[C@H]1CN(C)[C@@H]1C

conformer: shape | relative energy (kcal/mol)
- 1: C1-O2-C3-O4 -2°; O2-C3-C5-N6 160°; C3-C5-N6-H17 52°; C3-C5-C7-C8 70° | 0.00
- 2: C1-O2-C3-O4 1°; O2-C3-C5-N6 65°; C3-C5-N6-H17 62°; C3-C5-C7-C8 67° | 1.40
- 3: C1-O2-C3-O4 -8°; O2-C3-C5-N6 152°; C3-C5-N6-H17 -64°; C3-C5-C7-C8 -46° | 2.30
- 4: C1-O2-C3-O4 -1°; O2-C3-C5-N6 147°; C3-C5-N6-H17 -70°; C3-C5-C7-C8 71° | 2.60
- 5: C1-O2-C3-O4 -1°; O2-C3-C5-N6 -37°; C3-C5-N6-H17 178°; C3-C5-C7-C8 -176° | 2.64

## COC(=O)[C@@H](N)[C@H]1CNCCCO1

- 1: C1-O2-C3-O4 -1°; O2-C3-C5-N6 -178°; C3-C5-N6-H18 68°; C3-C5-C7-C8 175° | 0.00
- 2: C1-O2-C3-O4 1°; O2-C3-C5-N6 7°; C3-C5-N6-H18 67°; C3-C5-C7-C8 169° | 0.86
- 3: C1-O2-C3-O4 1°; O2-C3-C5-N6 14°; C3-C5-N6-H18 -52°; C3-C5-C7-C8 167° | 1.14
- 4: C1-O2-C3-O4 -1°; O2-C3-C5-N6 -178°; C3-C5-N6-H18 -49°; C3-C5-C7-C8 174° | 1.32
- 5: C1-O2-C3-O4 -1°; O2-C3-C5-N6 134°; C3-C5-N6-H18 166°; C3-C5-C7-C8 59° | 2.36

## COC(=O)[C@@H](N)c1nc(Cl)cc(N)c1Cl

- 1: C1-O2-C3-O4 0°; O2-C3-C5-N6 -171°; C3-C5-N6-H20 -41°; C3-C5-C7-N8 -78°; C11-C12-N13-H23 -20° | 0.00
- 2: C1-O2-C3-O4 -2°; O2-C3-C5-N6 -162°; C3-C5-N6-H20 -148°; C3-C5-C7-N8 127°; C11-C12-N13-H23 164° | 1.37
- 3: C1-O2-C3-O4 0°; O2-C3-C5-N6 30°; C3-C5-N6-H20 76°; C3-C5-C7-N8 -89°; C11-C12-N13-H23 -19° | 1.57
- 4: C1-O2-C3-O4 2°; O2-C3-C5-N6 91°; C3-C5-N6-H20 80°; C3-C5-C7-N8 -112°; C11-C12-N13-H23 163° | 1.58
- 5: C1-O2-C3-O4 -1°; O2-C3-C5-N6 -46°; C3-C5-N6-H20 -173°; C3-C5-C7-N8 -96°; C11-C12-N13-H23 -19° | 2.11

## COC(=O)[C@@H](N)c1nnc(OC)c(CC(=O)O)c1S

- 1: C1-O2-C3-O4 -8°; O2-C3-C5-N6 163°; C3-C5-N6-H24 57°; C3-C5-C7-N8 -12°; N9-C10-O11-C12 0° | 0.00
- 2: C1-O2-C3-O4 -7°; O2-C3-C5-N6 163°; C3-C5-N6-H24 45°; C3-C5-C7-N8 -12°; N9-C10-O11-C12 0° | 1.09
- 3: C1-O2-C3-O4 7°; O2-C3-C5-N6 -31°; C3-C5-N6-H24 -59°; C3-C5-C7-N8 -12°; N9-C10-O11-C12 1° | 1.14
- 4: C1-O2-C3-O4 -1°; O2-C3-C5-N6 -157°; C3-C5-N6-H24 -33°; C3-C5-C7-N8 117°; N9-C10-O11-C12 0° | 1.97
- 5: C1-O2-C3-O4 3°; O2-C3-C5-N6 -24°; C3-C5-N6-H24 -43°; C3-C5-C7-N8 -95°; N9-C10-O11-C12 2° | 1.98

## COC(=O)[C@@H](NC(=O)c1ccnnn1)C(C)(C)c1ncsn1

- 1: C1-O2-C3-O4 -2°; O2-C3-C5-N6 145°; C3-C5-N6-C7 -143°; C5-N6-C7-O8 3°; N6-C7-C9-C10 -178° | 0.00
- 2: C1-O2-C3-O4 0°; O2-C3-C5-N6 27°; C3-C5-N6-C7 -120°; C5-N6-C7-O8 -3°; N6-C7-C9-C10 -179° | 0.61
- 3: C1-O2-C3-O4 -2°; O2-C3-C5-N6 140°; C3-C5-N6-C7 -109°; C5-N6-C7-O8 2°; N6-C7-C9-C10 -180°; hydrogen bond N6-H···N22 2.26 Å | 1.02
- 4: C1-O2-C3-O4 -2°; O2-C3-C5-N6 -21°; C3-C5-N6-C7 -66°; C5-N6-C7-O8 -2°; N6-C7-C9-C10 178° | 1.52
- 5: C1-O2-C3-O4 -1°; O2-C3-C5-N6 146°; C3-C5-N6-C7 -81°; C5-N6-C7-O8 -5°; N6-C7-C9-C10 177° | 2.65

## COC(=O)[C@@H](NC(=O)c1ncc[nH]1)c1cccc(NN)c1P(C)C

- 1: C1-O2-C3-O4 -1°; O2-C3-C5-N6 159°; C3-C5-N6-C7 -72°; C5-N6-C7-O8 -6°; N6-C7-C9-N10 0° | 0.00
- 2: C1-O2-C3-O4 -1°; O2-C3-C5-N6 160°; C3-C5-N6-C7 -74°; C5-N6-C7-O8 -7°; N6-C7-C9-N10 -2° | 0.01
- 3: C1-O2-C3-O4 -2°; O2-C3-C5-N6 170°; C3-C5-N6-C7 -169°; C5-N6-C7-O8 2°; N6-C7-C9-N10 1° | 0.10
- 4: C1-O2-C3-O4 -3°; O2-C3-C5-N6 -159°; C3-C5-N6-C7 -150°; C5-N6-C7-O8 4°; N6-C7-C9-N10 4° | 0.83
- 5: C1-O2-C3-O4 -2°; O2-C3-C5-N6 -158°; C3-C5-N6-C7 -146°; C5-N6-C7-O8 3°; N6-C7-C9-N10 3° | 1.06